**Proton affinities of C[SiH2]C(C)=O, computed (isolated molecules, 298.15 K, ±1.7 kJ/mol)**

ion formed: atom, proton affinity (kJ/mol)
C[SiH2]C(C)=[OH+]: O, 824